# Reaction enthalpies from bond strengths (calculated, isolated molecules, 298.15 K, bond dissociation enthalpies in kcal/mol, machine-learned potential, ±0.6 kcal/mol)

CCN1CCN(NC(C)=O)CC1 + O → CO + CCN1CCN(NC=O)CC1
Broken: C-C in CCN1CCN(NC(C)=O)CC1 87.9, O-H in O 118.6
Formed: C-O in CO 91.8, C-H in CCN1CCN(NC=O)CC1 93.9
ΔH = 206.5 - 185.7 = 20.8 kcal/mol